**Computed proton affinities (gas phase, 298.15 K, from a machine-learned potential, ±0.6 kcal/mol)**

COC(=O)c1cccc(NCNC(C)=O)c1

ion formed	atom	proton affinity (kcal/mol)
COC(=O)c1cccc([NH2+]CNC(C)=O)c1	N	222.6
COC(=[OH+])c1cccc(NCNC(C)=O)c1	O	221.1
COC(=O)c1cccc(NCNC(C)=[OH+])c1	O	220.0

COC(=O)c1cccc(NCS(C)(=O)=O)c1

ion formed	atom	proton affinity (kcal/mol)
COC(=O)c1cccc([NH2+]CS(C)(=O)=O)c1	N	209.7
COC(=[OH+])c1cccc(NCS(C)(=O)=O)c1	O	209.6
COC(=O)c1cccc(NCS(C)(=O)=[OH+])c1	O	199.3
C[OH+]C(=O)c1cccc(NCS(C)(=O)=O)c1	O	198.5

COC(=O)c1cccc(NCS)c1

ion formed	atom	proton affinity (kcal/mol)
COC(=O)c1cccc([NH2+]CS)c1	N	213.3
COC(=[OH+])c1cccc(NCS)c1	O	206.3